Heats of reaction, computed (isolated molecules, 298.15 K, ±3 kJ/mol)

reaction: reaction enthalpy (kJ/mol)
COCNC(=O)CC(=O)OC + water, O -> COC(=O)CC(=O)O + COCN: 28.2